Geometry and vibrations of C[C@@H]1CC[C@@H](N(O)C(=O)Nc2nnc[nH]2)[C@@H]1C#N, C10H14N6O2 (computed, isolated molecules, Å, at the energy minimum)

Frequencies (harmonic, cm-1): 26, 27, 50, 75, 88, 107, 119, 125, 172, 211, 229, 233, 288, 303, 322, 351, 363, 385, 425, 459, 517, 528, 564, 596, 616, 623, 653, 695, 700, 723, 770, 773, 828, 829, 838, 891, 930, 949, 970, 987, 1002, 1023, 1035, 1040, 1049, 1085, 1095, 1105, 1123, 1163, 1165, 1217, 1240, 1245, 1252, 1272, 1306, 1310, 1335, 1342, 1366, 1374, 1384, 1388, 1412, 1428, 1485, 1491, 1503, 1505, 1510, 1514, 1564, 1653, 1744, 2293, 3040, 3056, 3061, 3076, 3080, 3108, 3115, 3125, 3126, 3138, 3283, 3620, 3645, 3794
Zero-point energy: 674 kJ/mol
Entropy at 298.15 K (vibrations below 60 cm^-1 counted as 60): 547.7 J/(mol K)
Rotational constants (GHz): 1.060, 0.190, 0.186

32
C[C@@H]1CC[C@@H](N(O)C(=O)Nc2nnc[nH]2)[C@@H]1C#N
H 0.18 -2.51 -1.71
H 3.09 1.52 0.37
H 1.49 -2.26 0.44
H 2.63 1.86 2.70
C -3.42 -2.42 -3.81
C 1.21 0.38 2.00
N -2.87 -1.81 -2.72
N -0.72 -2.06 -1.64
C -1.65 -2.38 -2.62
C 0.73 2.83 2.52
N -0.06 -0.37 4.16
C -0.92 -1.10 -0.70
C 1.76 1.81 2.05
H 1.41 0.81 -1.09
N -1.44 -3.26 -3.56
O -1.93 -0.42 -0.62
N 0.11 -0.98 0.24
H -4.41 -2.19 -4.18
H 1.16 3.82 2.53
H 2.26 3.07 0.33
H 0.29 2.07 -0.60
C 0.50 -0.05 3.21
H -0.14 2.85 1.87
C 1.02 1.34 -0.23
C 0.32 0.37 0.75
H -3.22 -1.10 -2.10
H 2.05 -0.30 1.84
O 1.33 -1.57 -0.20
C 2.14 2.02 0.58
H -0.67 0.72 1.00
N -2.59 -3.28 -4.33
H 0.38 2.59 3.53